## Electron affinities of radicals, computed (isolated molecules, 298.15 K, ±0.8 kcal/mol)

| radical | anion | electron affinity (kcal/mol) |
| --- | --- | --- |
| CCOC1CCCCC(CCc2nncc3cc([N]C)ccc23)N1 | CCOC1CCCCC(CCc2nncc3cc([N-]C)ccc23)N1 | 59.8 |
| CCOC1CCCCC(CCc2nncc3cc(NC)ccc23)[N]1 | CCOC1CCCCC(CCc2nncc3cc(NC)ccc23)[N-]1 | 33.5 |